**Calculated conformers of CC(=O)[C@@]12C[C@](C=O)([C@@H](O)c3cc[nH]c3)CC[C@@H]1CCCN2 (gas phase, atoms numbered as in the SMILES, hydrogens last, machine-learned potential, ±0.1 kcal/mol)**

conformer,shape,relative energy (kcal/mol)
1,C1-C2-C4-C5 -82°; C5-C6-C7-O8 5°; C5-C6-C9-O10 -63°; C6-C9-O10-H30 165°; C6-C9-C11-C12 -75°,0.00
2,C1-C2-C4-C5 -82°; C5-C6-C7-O8 7°; C5-C6-C9-O10 -65°; C6-C9-O10-H30 172°; C6-C9-C11-C12 86°,0.11
3,C1-C2-C4-C5 -82°; C5-C6-C7-O8 3°; C5-C6-C9-O10 175°; C6-C9-O10-H30 170°; C6-C9-C11-C12 94°,0.55
4,C1-C2-C4-C5 -81°; C5-C6-C7-O8 154°; C5-C6-C9-O10 -60°; C6-C9-O10-H30 167°; C6-C9-C11-C12 -76°,1.52
5,C1-C2-C4-C5 -80°; C5-C6-C7-O8 122°; C5-C6-C9-O10 56°; C6-C9-O10-H30 171°; C6-C9-C11-C12 94°,1.52